Computed acidities of C#CCC1C=CCCC1Cc1ccccc1 (gas phase, 298.15 K, ±3 kJ/mol)

ion formed,atom,deprotonation enthalpy (kJ/mol)
[C-]#CCC1C=CCCC1Cc1ccccc1,C,1564